## Calculated proton affinities (gas phase, 298.15 K, ±0.02 eV)

### CC(=O)CCNC(C)=O

{"ion_formed": "CC(=O)CCNC(C)=[OH+]", "atom": "O", "proton_affinity_ev": 9.500}

### CC(=O)CNC(=O)CBr

{"ion_formed": "CC(=O)CNC(=[OH+])CBr", "atom": "O", "proton_affinity_ev": 9.095}

### CC(=O)CNC(=O)CC(=O)O

{"ion_formed": "CC(=O)CNC(=[OH+])CC(=O)O", "atom": "O", "proton_affinity_ev": 9.320}

### CC(=O)CNC(=O)CC(C)(C)C

{"ion_formed": "CC(=O)CNC(=[OH+])CC(C)(C)C", "atom": "O", "proton_affinity_ev": 9.504}